Geometry, calculated (isolated molecules, Å, at the energy minimum)

CC(=O)NC[C@H](N)CO, C5H12N2O2

Rotational constants (GHz): 2.280, 1.188, 0.924

21
CC(=O)NC[C@H](N)CO
N -0.057 0.384 -1.031
H -2.882 0.532 -2.345
C -2.214 -0.235 -1.961
H 0.851 -1.132 2.624
H 2.124 0.614 1.562
C -1.397 0.363 -0.845
H -2.826 -1.035 -1.552
H -1.607 -0.624 -2.775
H 1.584 -1.628 -0.240
O -0.397 0.461 2.497
C 1.436 0.036 0.941
N 2.178 -1.081 0.371
C 0.360 -0.537 1.857
H -0.283 -1.212 1.279
O -1.930 0.807 0.165
H 0.301 0.030 -1.898
H 2.969 -0.765 -0.173
C 0.859 1.009 -0.090
H 1.673 1.452 -0.664
H -1.066 0.751 1.861
H 0.322 1.809 0.416

CC(=O)O[C@H](CO)CBr, C5H9BrO3

Rotational constants (GHz): 1.456, 0.740, 0.559

18
CC(=O)O[C@H](CO)CBr
Br 2.762 0.883 1.156
O -0.362 0.107 -1.637
H 0.847 1.759 -0.154
C -1.490 0.652 1.029
C 0.910 1.384 0.860
C -0.022 0.219 1.100
H -1.476 1.356 -0.750
H 1.756 -2.125 -1.543
H 0.685 2.185 1.557
H 0.157 -0.188 2.093
H -2.097 -0.241 0.848
H 0.212 -2.936 -1.329
O -1.769 1.678 0.112
O 0.303 -0.912 0.260
H 0.507 -1.984 -2.807
H -1.759 1.041 2.010
C 0.689 -2.049 -1.741
C 0.149 -0.829 -1.064

CC(=O)O[C@H](CO)CC1CCC1, C9H16O3

Rotational constants (GHz): 1.232, 0.602, 0.469

28
CC(=O)O[C@H](CO)CC1CCC1
H 0.142 0.480 -4.131
H 1.484 -3.454 0.340
O -1.000 -0.435 -2.035
H 2.764 -1.613 1.465
C -0.213 -2.128 0.727
C 0.237 0.433 1.145
H -0.206 0.324 2.141
O -2.351 2.908 -0.034
C 0.746 -0.916 0.689
C 0.315 1.140 -3.289
H -0.056 2.138 -3.511
C -0.814 1.041 0.236
H -0.727 -2.392 -0.192
H 1.197 -0.841 -0.302
H -0.944 -2.011 1.530
H 1.382 1.222 -3.090
O -0.208 1.421 -1.023
H 0.796 -3.754 1.945
H -1.889 2.090 1.748
C -1.386 2.319 0.811
H 1.471 -1.464 2.672
C 0.980 -2.995 1.189
H -0.569 3.016 1.023
H -1.614 0.332 0.023
C -0.380 0.594 -2.076
H -1.915 3.101 -0.866
C 1.692 -1.697 1.629
H 1.067 1.140 1.238

CC(=O)O[C@H](CO)Cc1ccc([N+](=O)[O-])cc1, C11H13NO5

Rotational constants (GHz): 1.483, 0.185, 0.173

30
CC(=O)O[C@H](CO)Cc1ccc([N+](=O)[O-])cc1
C -1.417 -1.298 -0.471
H -2.093 -0.495 -0.727
H 1.511 3.949 2.744
O -0.537 3.467 0.607
H 0.448 0.299 1.831
O -0.141 -5.794 -0.862
C 0.831 1.149 -0.083
H 1.050 -4.152 0.387
H 1.729 0.567 -0.290
N -0.950 -4.929 -1.168
C 1.386 4.345 1.738
C -1.631 -2.575 -0.971
C 0.376 -3.343 0.158
H -1.002 0.890 1.012
O -1.196 1.746 -1.388
H 0.748 2.283 -1.896
H 0.830 5.274 1.781
H 0.295 0.587 -2.058
H -1.303 2.485 -0.775
C -0.062 0.360 0.870
C 0.573 -2.060 0.649
C 0.626 3.345 0.920
O -1.928 -5.111 -1.878
C 0.182 1.470 -1.429
C -0.316 -1.028 0.345
C -0.729 -3.576 -0.646
O 1.396 2.304 0.597
H 1.425 -1.861 1.286
H -2.477 -2.802 -1.601
H 2.375 4.504 1.318

CC(=O)OC[C@H](C)CO, C6H12O3

Rotational constants (GHz): 2.225, 1.242, 0.955

21
CC(=O)OC[C@H](C)CO
H 2.750 2.189 0.757
O 0.799 0.911 -0.350
C -2.132 0.690 -0.433
H 0.804 -0.756 -1.583
C -1.193 -0.450 -0.803
C 0.140 0.064 -1.317
O 2.027 -0.821 0.404
H 3.129 0.900 1.929
H -1.723 1.278 0.388
C 2.346 1.367 1.343
O -0.235 -2.533 0.065
H -3.103 0.305 -0.123
C 1.728 0.351 0.431
H -1.621 -1.023 -1.631
H -2.015 -1.787 0.652
H -0.634 -0.870 1.238
H 0.684 -2.246 0.123
H -0.010 0.706 -2.182
C -1.032 -1.411 0.370
H -2.290 1.361 -1.277
H 1.580 1.774 2.000

CC(=O)OC[C@H](CO)C(C)(C)C, C9H18O3

Rotational constants (GHz): 1.325, 0.659, 0.539

30
CC(=O)OC[C@H](CO)C(C)(C)C
C -1.912 -0.856 -1.277
H -2.651 -1.789 1.152
H -2.830 -0.358 -0.961
H 0.963 -2.059 0.203
C 1.716 1.990 -0.436
C -0.570 1.436 -0.079
H -1.691 0.353 1.291
H -2.190 -1.798 -1.751
H 3.716 2.394 -1.018
C 0.338 0.030 1.788
H 0.860 -1.031 -1.233
H -1.088 -2.411 1.686
O 1.793 2.527 0.645
O 0.358 1.121 2.687
H 0.086 -2.617 -1.215
H 2.547 2.349 -2.363
H -1.424 -0.238 -2.031
C 0.313 -1.738 -0.610
H -1.857 -3.084 0.254
C -1.685 -2.161 0.809
H 1.313 -0.084 1.306
H 0.853 1.826 2.255
H -1.389 1.587 -0.775
O 0.614 1.399 -0.910
H 3.065 0.847 -1.614
C -0.764 0.167 0.735
H 0.169 -0.863 2.386
C 2.842 1.895 -1.420
H -0.505 2.296 0.582
C -0.992 -1.130 -0.087